# Reaction enthalpies from bond strengths (calculated, gas phase, 298.15 K, bond dissociation enthalpies in kJ/mol, ±2 kJ/mol)

C=CN1CCN(N(C)C)CC1 + CCl → C + C=CN1CCN(N(C)C)C(Cl)C1
Broken: H-C in C=CN1CCN(N(C)C)CC1 389.7, C-Cl in CCl 349.7
Formed: H-C in C 438.0, C-Cl in C=CN1CCN(N(C)C)C(Cl)C1 342.9
ΔH = 739.4 - 780.9 = -41.5 kJ/mol

CCC(=O)CCN + ClCl → CC(Cl)C(=O)CCN + Cl
Broken: C-H in CCC(=O)CCN 382.5, Cl-Cl in ClCl 242.0
Formed: C-Cl in CC(Cl)C(=O)CCN 310.5, H-Cl in Cl 431.1
ΔH = 624.5 - 741.6 = -117.1 kJ/mol